Conformers, computed (gas phase, atoms numbered as in the SMILES, hydrogens last, from a machine-learned potential, ±0.1 kcal/mol):

N#CN1C[C@@H](N)[C@@H](CO)C[C@H]1/C=N\O

| conformer | shape | ΔE (kcal/mol) |
| --- | --- | --- |
| 1 | C4-C5-N6-H18 -72°; C5-C7-C8-O9 69°; C7-C8-O9-H23 -48°; C10-C11-C12-N13 67°; C12-N13-O14-H28 179°; hydrogen bond O9-H···N6 1.99 Å | 0.00 |
| 2 | C4-C5-N6-H18 45°; C5-C7-C8-O9 -170°; C7-C8-O9-H23 -172°; C10-C11-C12-N13 -82°; C12-N13-O14-H28 -178° | 0.28 |
| 3 | C4-C5-N6-H18 64°; C5-C7-C8-O9 -50°; C7-C8-O9-H23 -70°; C10-C11-C12-N13 -80°; C12-N13-O14-H28 -176° | 0.54 |
| 4 | C4-C5-N6-H18 54°; C5-C7-C8-O9 -43°; C7-C8-O9-H23 76°; C10-C11-C12-N13 67°; C12-N13-O14-H28 177° | 1.81 |

O=C(O)CC(=O)CCO

| conformer | shape | ΔE (kcal/mol) |
| --- | --- | --- |
| 1 | O1-C2-O3-H10 0°; O1-C2-C4-C5 4°; C2-C4-C5-O6 106°; C4-C5-C7-C8 174°; C5-C7-C8-O9 64°; hydrogen bond O9-H···O6 2.18 Å | 0.00 |
| 2 | O1-C2-O3-H10 -174°; O1-C2-C4-C5 155°; C2-C4-C5-O6 29°; C4-C5-C7-C8 -174°; C5-C7-C8-O9 63°; hydrogen bond O3-H···O6 1.77 Å; hydrogen bond O9-H···O6 2.29 Å | 0.57 |
| 3 | O1-C2-O3-H10 3°; O1-C2-C4-C5 -96°; C2-C4-C5-O6 -1°; C4-C5-C7-C8 -176°; C5-C7-C8-O9 -64°; hydrogen bond O9-H···O6 2.19 Å | 0.62 |
| 4 | O1-C2-O3-H10 -1°; O1-C2-C4-C5 -5°; C2-C4-C5-O6 115°; C4-C5-C7-C8 -169°; C5-C7-C8-O9 -66°; hydrogen bond O9-H···O6 2.17 Å | 0.74 |
| 5 | O1-C2-O3-H10 -1°; O1-C2-C4-C5 136°; C2-C4-C5-O6 -84°; C4-C5-C7-C8 -172°; C5-C7-C8-O9 -64°; hydrogen bond O9-H···O6 2.18 Å | 1.04 |